Calculated positions (Å), a relaxed molecule. Atoms in the order of the SMILES, hydrogens last

C1: at (2.502, -3.170, 0.878)
C2: at (1.350, -2.593, 0.539)
C3: at (1.154, -1.788, -0.711)
O4: at (0.709, -0.475, -0.402)
C5: at (1.719, 0.329, 0.162)
C6: at (1.178, 1.682, 0.482)
C7: at (-0.068, 2.078, 0.232)
C8: at (-0.590, 3.434, 0.602)
C9: at (-1.645, 3.382, 1.695)
C10: at (-2.775, 2.403, 1.512)
O11: at (-1.573, 4.099, 2.668)
C12: at (0.119, -2.428, -1.604)
C13: at (-0.618, -1.614, -2.625)
C14: at (-1.338, -2.130, -1.406)
H15: at (2.596, -3.763, 1.775)
H16: at (3.382, -3.066, 0.255)
H17: at (0.473, -2.697, 1.168)
H18: at (2.109, -1.726, -1.251)
H19: at (2.560, 0.417, -0.538)
H20: at (2.113, -0.133, 1.075)
H21: at (1.877, 2.362, 0.956)
H22: at (-0.750, 1.383, -0.242)
H23: at (0.209, 4.087, 0.945)
H24: at (-1.063, 3.899, -0.270)
H25: at (-3.553, 2.601, 2.243)
H26: at (-3.180, 2.462, 0.502)
H27: at (-2.398, 1.390, 1.651)
H28: at (0.371, -3.443, -1.880)
H29: at (-0.407, -0.558, -2.654)
H30: at (-0.832, -2.079, -3.576)
H31: at (-2.039, -2.940, -1.531)
H32: at (-1.593, -1.404, -0.648)

Bonds of each atom but hydrogen, with their lengths:
C1: C2 1.332, H15 1.079, H16 1.083
C2: C1 1.332, C3 1.500, H17 1.084
C3: C2 1.500, O4 1.420, C12 1.509, H18 1.099
O4: C3 1.420, C5 1.409
C5: O4 1.409, C6 1.492, H19 1.098, H20 1.096
C6: C5 1.492, C7 1.331, H21 1.084
C7: C6 1.331, C8 1.499, H22 1.083
C8: C7 1.499, C9 1.520, H23 1.087, H24 1.096
C9: C8 1.520, C10 1.506, O11 1.211
C10: C9 1.506, H25 1.086, H26 1.090, H27 1.090
O11: C9 1.211
C12: C3 1.509, C13 1.499, C14 1.500, H28 1.082
C13: C12 1.499, C14 1.507, H29 1.077, H30 1.080
C14: C12 1.500, C13 1.507, H31 1.078, H32 1.080

Double bonds: C1=C2, C6=C7, C9=O11

SMILES: C=C[C@H](OC/C=C/CC(C)=O)C1CC1